# Conformers, computed (isolated molecules, atoms numbered as in the SMILES, hydrogens last, ±0.004 eV)

## O=C(O)C/C=C/OCF

conformer	shape	ΔE (eV)
1	O1-C2-O3-H10 0°; O1-C2-C4-C5 -6°; C2-C4-C5-C6 -125°; C5-C6-O7-C8 176°; C6-O7-C8-F9 -73°	0.000
2	O1-C2-O3-H10 0°; O1-C2-C4-C5 -13°; C2-C4-C5-C6 -128°; C5-C6-O7-C8 -172°; C6-O7-C8-F9 72°	0.007
3	O1-C2-O3-H10 -1°; O1-C2-C4-C5 119°; C2-C4-C5-C6 -114°; C5-C6-O7-C8 170°; C6-O7-C8-F9 -73°	0.008
4	O1-C2-O3-H10 -1°; O1-C2-C4-C5 123°; C2-C4-C5-C6 -116°; C5-C6-O7-C8 -171°; C6-O7-C8-F9 74°	0.016
5	O1-C2-O3-H10 0°; O1-C2-C4-C5 -6°; C2-C4-C5-C6 -2°; C5-C6-O7-C8 -13°; C6-O7-C8-F9 75°	0.039

16
O=C(O)C/C=C/OCF conformer 1, 0.000 eV
O -0.932 -0.442 -2.822
C 0.144 0.043 -2.597
O 0.848 0.722 -3.527
C 0.898 -0.030 -1.293
C 0.107 -0.674 -0.205
C -0.114 -0.064 0.953
O -0.846 -0.664 1.945
C -0.912 0.050 3.120
F 0.298 0.011 3.778
H 0.315 0.711 -4.331
H 1.818 -0.581 -1.499
H 1.206 0.980 -1.023
H -0.298 -1.662 -0.373
H 0.261 0.927 1.182
H -1.654 -0.431 3.747
H -1.140 1.102 2.942

16
O=C(O)C/C=C/OCF conformer 2, 0.007 eV
O -2.430 -0.988 -1.464
C -1.357 -0.915 -1.997
O -1.210 -0.855 -3.338
C -0.019 -0.912 -1.304
C -0.135 -0.714 0.170
C 0.557 0.225 0.803
O 0.477 0.374 2.164
C 1.110 1.494 2.656
F 0.401 2.630 2.336
H -2.100 -0.891 -3.709
H 0.444 -1.875 -1.541
H 0.610 -0.152 -1.766
H -0.810 -1.350 0.726
H 1.222 0.914 0.296
H 2.107 1.614 2.229
H 1.133 1.401 3.736

16
O=C(O)C/C=C/OCF conformer 3, 0.008 eV
O 2.804 1.802 0.463
C 2.447 0.866 -0.199
O 2.740 0.747 -1.512
C 1.634 -0.304 0.294
C 0.325 -0.418 -0.427
C -0.832 -0.241 0.201
O -2.024 -0.309 -0.471
C -3.138 -0.329 0.339
F -3.257 -1.547 0.967
H 3.245 1.534 -1.749
H 1.483 -0.167 1.361
H 2.228 -1.206 0.138
H 0.331 -0.635 -1.486
H -0.902 -0.028 1.262
H -3.079 0.428 1.123
H -4.003 -0.191 -0.302

16
O=C(O)C/C=C/OCF conformer 4, 0.016 eV
O 1.556 0.008 -2.962
C 1.798 -0.261 -1.817
O 2.411 -1.406 -1.450
C 1.482 0.605 -0.624
C 0.631 -0.105 0.385
C -0.598 0.306 0.673
O -1.353 -0.326 1.626
C -2.668 0.082 1.682
F -3.375 -0.418 0.613
H 2.569 -1.901 -2.263
H 2.434 0.894 -0.173
H 0.992 1.502 -0.995
H 1.033 -0.978 0.880
H -1.065 1.159 0.193
H -2.754 1.169 1.640
H -3.092 -0.330 2.592

## O=C(O)C/C=C\OCF

conformer	shape	ΔE (eV)
1	O1-C2-O3-H10 0°; O1-C2-C4-C5 -9°; C2-C4-C5-C6 -148°; C5-C6-O7-C8 168°; C6-O7-C8-F9 -74°	0.000
2	O1-C2-O3-H10 0°; O1-C2-C4-C5 7°; C2-C4-C5-C6 139°; C5-C6-O7-C8 176°; C6-O7-C8-F9 -74°	0.001
3	O1-C2-O3-H10 -1°; O1-C2-C4-C5 118°; C2-C4-C5-C6 -118°; C5-C6-O7-C8 179°; C6-O7-C8-F9 73°	0.032
4	O1-C2-O3-H10 179°; O1-C2-C4-C5 -118°; C2-C4-C5-C6 -82°; C5-C6-O7-C8 -175°; C6-O7-C8-F9 -73°	0.108

16
O=C(O)C/C=C\OCF conformer 1, 0.000 eV
O -1.662 -1.550 -2.233
C -0.707 -0.825 -2.313
O -0.338 -0.231 -3.467
C 0.239 -0.473 -1.197
C -0.243 -0.951 0.133
C -0.000 -0.311 1.270
O 0.756 0.836 1.295
C 0.708 1.531 2.484
F -0.496 2.183 2.613
H -0.976 -0.516 -4.132
H 1.203 -0.921 -1.456
H 0.402 0.603 -1.199
H -0.823 -1.860 0.173
H -0.362 -0.653 2.231
H 0.802 0.864 3.342
H 1.496 2.276 2.454

16
O=C(O)C/C=C\OCF conformer 2, 0.001 eV
O 2.702 1.182 1.140
C 1.821 0.579 1.692
O 1.992 -0.028 2.885
C 0.410 0.411 1.195
C 0.224 0.945 -0.186
C -0.490 0.332 -1.122
O -1.098 -0.877 -0.882
C -1.880 -1.344 -1.916
F -3.055 -0.631 -1.988
H 2.906 0.140 3.144
H 0.142 -0.642 1.258
H -0.235 0.929 1.910
H 0.699 1.879 -0.445
H -0.633 0.739 -2.114
H -2.124 -2.378 -1.693
H -1.382 -1.234 -2.880

16
O=C(O)C/C=C\OCF conformer 3, 0.032 eV
O 0.951 2.652 -1.316
C 0.640 2.350 -0.195
O 1.263 2.854 0.893
C -0.456 1.391 0.191
C 0.088 0.213 0.943
C -0.003 -1.043 0.516
O -0.613 -1.357 -0.671
C -0.609 -2.700 -0.982
F -1.497 -3.381 -0.181
H 1.955 3.440 0.561
H -1.161 1.936 0.821
H -0.960 1.077 -0.716
H 0.587 0.386 1.884
H 0.383 -1.880 1.082
H 0.372 -3.148 -0.821
H -0.940 -2.790 -2.011

16
O=C(O)C/C=C\OCF conformer 4, 0.108 eV
O 1.937 -2.471 1.534
C 1.115 -1.759 1.034
O 0.053 -1.326 1.740
C 1.167 -1.295 -0.414
C 1.272 0.198 -0.548
C 0.228 1.016 -0.466
O -1.030 0.499 -0.226
C -2.063 1.423 -0.269
F -2.018 2.229 0.838
H -0.498 -0.750 1.193
H 0.258 -1.644 -0.907
H 2.019 -1.784 -0.873
H 2.243 0.645 -0.697
H 0.288 2.092 -0.540
H -1.979 2.064 -1.146
H -2.991 0.863 -0.252

## CC(=O)CC[C@H](N)C#N

conformer	shape	ΔE (eV)
1	C1-C2-C4-C5 -157°; C2-C4-C5-C6 82°; C4-C5-C6-N7 -50°; C5-C6-N7-H18 -177°	0.000
2	C1-C2-C4-C5 -177°; C2-C4-C5-C6 66°; C4-C5-C6-N7 176°; C5-C6-N7-H18 173°	0.001
3	C1-C2-C4-C5 178°; C2-C4-C5-C6 -70°; C4-C5-C6-N7 -60°; C5-C6-N7-H18 -69°	0.005
4	C1-C2-C4-C5 157°; C2-C4-C5-C6 -81°; C4-C5-C6-N7 50°; C5-C6-N7-H18 175°	0.016
5	C1-C2-C4-C5 -178°; C2-C4-C5-C6 -179°; C4-C5-C6-N7 -176°; C5-C6-N7-H18 -61°	0.045

19
CC(=O)CC[C@H](N)C#N conformer 1, 0.000 eV
C -1.112 1.904 1.657
C -1.192 0.823 0.616
O -1.779 0.980 -0.432
C -0.521 -0.493 0.964
C -0.150 -1.318 -0.256
C 1.174 -0.855 -0.865
N 1.172 0.586 -1.072
C 1.445 -1.627 -2.098
N 1.654 -2.209 -3.075
H -1.787 2.716 1.408
H -0.087 2.274 1.686
H -1.344 1.506 2.645
H -1.237 -1.041 1.583
H 0.348 -0.298 1.596
H -0.060 -2.373 0.001
H -0.941 -1.227 -1.002
H 1.981 -1.085 -0.166
H 2.032 0.884 -1.512
H 0.404 0.852 -1.677

19
CC(=O)CC[C@H](N)C#N conformer 2, 0.001 eV
C -1.670 1.650 -1.835
C -1.307 0.577 -0.843
O -1.762 -0.544 -0.913
C -0.344 0.980 0.254
C 0.041 -0.154 1.189
C 0.845 -1.272 0.525
N 1.241 -2.248 1.529
C 1.995 -0.699 -0.213
N 2.902 -0.236 -0.764
H -2.399 1.269 -2.542
H -0.775 1.978 -2.365
H -2.072 2.519 -1.314
H -0.818 1.787 0.819
H 0.538 1.429 -0.211
H 0.629 0.248 2.017
H -0.849 -0.619 1.609
H 0.207 -1.769 -0.203
H 1.680 -3.050 1.096
H 1.917 -1.845 2.165

19
CC(=O)CC[C@H](N)C#N conformer 3, 0.005 eV
C 1.885 -0.061 -2.308
C 1.005 0.512 -1.228
O 1.329 1.491 -0.591
C -0.307 -0.201 -0.986
C -1.126 0.395 0.145
C -0.495 0.143 1.515
N -0.383 -1.288 1.773
C -1.279 0.849 2.551
N -1.918 1.359 3.370
H 2.782 0.541 -2.414
H 2.153 -1.087 -2.057
H 1.344 -0.092 -3.254
H -0.872 -0.170 -1.921
H -0.094 -1.255 -0.794
H -1.230 1.470 0.004
H -2.129 -0.036 0.141
H 0.507 0.570 1.519
H -1.304 -1.689 1.907
H 0.134 -1.452 2.627

19
CC(=O)CC[C@H](N)C#N conformer 4, 0.016 eV
C 1.901 -1.110 1.457
C 1.208 -0.957 0.133
O 1.821 -0.793 -0.901
C -0.306 -1.047 0.156
C -0.965 -0.365 -1.031
C -1.089 1.149 -0.842
N 0.192 1.721 -0.443
C -2.074 1.443 0.216
N -2.853 1.662 1.042
H 1.720 -0.205 2.040
H 1.483 -1.946 2.017
H 2.968 -1.244 1.311
H -0.543 -2.114 0.156
H -0.679 -0.651 1.102
H -1.960 -0.771 -1.205
H -0.367 -0.548 -1.924
H -1.494 1.575 -1.767
H 0.136 2.729 -0.393
H 0.901 1.473 -1.122

## CS[C@H](C)CCS

conformer	shape	ΔE (eV)
1	C1-S2-C3-C4 -67°; S2-C3-C5-C6 -55°; C3-C5-C6-S7 -56°; C5-C6-S7-H19 78°	0.000
2	C1-S2-C3-C4 69°; S2-C3-C5-C6 -56°; C3-C5-C6-S7 180°; C5-C6-S7-H19 61°	0.039
3	C1-S2-C3-C4 -69°; S2-C3-C5-C6 -65°; C3-C5-C6-S7 -178°; C5-C6-S7-H19 64°	0.042
4	C1-S2-C3-C4 65°; S2-C3-C5-C6 -58°; C3-C5-C6-S7 -175°; C5-C6-S7-H19 -66°	0.054
5	C1-S2-C3-C4 -75°; S2-C3-C5-C6 -63°; C3-C5-C6-S7 -63°; C5-C6-S7-H19 -180°	0.055

19
CS[C@H](C)CCS conformer 1, 0.000 eV
C -2.039 0.307 -1.620
S -1.344 0.705 -0.007
C 0.066 -0.441 0.014
C -0.372 -1.896 0.079
C 0.966 -0.097 1.195
C 1.455 1.345 1.249
S 2.339 1.896 -0.237
H -2.834 1.025 -1.807
H -1.281 0.409 -2.395
H -2.458 -0.695 -1.642
H 0.624 -0.266 -0.908
H 0.501 -2.550 0.072
H -0.997 -2.166 -0.771
H -0.938 -2.081 0.991
H 0.431 -0.315 2.125
H 1.827 -0.767 1.155
H 0.636 2.035 1.431
H 2.170 1.461 2.062
H 1.247 2.090 -0.986

19
CS[C@H](C)CCS conformer 2, 0.039 eV
C 1.934 1.339 0.310
S 1.841 -0.449 0.510
C 0.349 -0.844 -0.454
C 0.557 -0.629 -1.947
C -0.901 -0.117 0.035
C -1.216 -0.352 1.501
S -2.695 0.530 2.067
H 1.082 1.840 0.764
H 2.016 1.621 -0.737
H 2.839 1.652 0.826
H 0.230 -1.914 -0.262
H -0.328 -0.946 -2.500
H 1.416 -1.190 -2.306
H 0.721 0.426 -2.167
H -1.744 -0.458 -0.572
H -0.807 0.955 -0.151
H -0.408 0.017 2.131
H -1.326 -1.415 1.711
H -3.559 -0.068 1.240

19
CS[C@H](C)CCS conformer 3, 0.042 eV
C 0.518 -0.258 2.816
S -0.723 0.026 1.544
C 0.349 0.210 0.088
C 1.158 1.497 0.133
C -0.524 0.165 -1.164
C -1.209 -1.173 -1.388
S -2.200 -1.224 -2.904
H 1.138 0.621 2.976
H -0.018 -0.481 3.735
H 1.142 -1.111 2.555
H 1.024 -0.652 0.083
H 0.491 2.358 0.112
H 1.768 1.561 1.033
H 1.825 1.552 -0.729
H -1.274 0.958 -1.116
H 0.113 0.389 -2.023
H -0.481 -1.984 -1.405
H -1.913 -1.388 -0.586
H -1.184 -1.064 -3.759

19
CS[C@H](C)CCS conformer 4, 0.054 eV
C -0.415 -2.257 -0.397
S -1.586 -1.046 0.242
C -0.856 0.519 -0.332
C -0.851 0.631 -1.850
C 0.530 0.797 0.245
C 0.565 0.847 1.762
S 2.187 1.309 2.429
H 0.571 -2.139 0.047
H -0.343 -2.213 -1.481
H -0.808 -3.230 -0.114
H -1.557 1.254 0.075
H -0.537 1.631 -2.151
H -1.841 0.437 -2.259
H -0.151 -0.079 -2.291
H 0.880 1.754 -0.150
H 1.235 0.044 -0.115
H 0.247 -0.097 2.196
H -0.113 1.617 2.132
H 2.842 0.220 2.012